Calculated conformers (gas phase, atoms numbered as in the SMILES, hydrogens last, from a machine-learned potential, ±0.004 eV)

**CSc1cncnc1[C@@H](c1ccnnc1S)[C@H](S)C=O**

conformer,shape,relative energy (eV)
1,C1-S2-C3-C4 -98°; N7-C8-C9-C10 -94°; C8-C9-C10-C11 49°; N14-C15-S16-H29 3°; C8-C9-C17-S18 -175°,0.000
2,C1-S2-C3-C4 90°; N7-C8-C9-C10 -87°; C8-C9-C10-C11 52°; N14-C15-S16-H29 5°; C8-C9-C17-S18 -177°,0.014
3,C1-S2-C3-C4 -93°; N7-C8-C9-C10 -83°; C8-C9-C10-C11 26°; N14-C15-S16-H29 0°; C8-C9-C17-S18 68°,0.132
4,C1-S2-C3-C4 -90°; N7-C8-C9-C10 -103°; C8-C9-C10-C11 -117°; N14-C15-S16-H29 -6°; C8-C9-C17-S18 -179°,0.160
5,C1-S2-C3-C4 75°; N7-C8-C9-C10 -117°; C8-C9-C10-C11 -143°; N14-C15-S16-H29 1°; C8-C9-C17-S18 -87°,0.200

**N#CCNC(=S)NF**

conformer,shape,relative energy (eV)
1,C2-C3-N4-C5 -180°; C3-N4-C5-S6 0°; N4-C5-N7-F8 -26°,0.000
2,C2-C3-N4-C5 90°; C3-N4-C5-S6 4°; N4-C5-N7-F8 26°,0.008
3,C2-C3-N4-C5 143°; C3-N4-C5-S6 -162°; N4-C5-N7-F8 47°,0.198
4,C2-C3-N4-C5 106°; C3-N4-C5-S6 163°; N4-C5-N7-F8 -47°,0.203
5,C2-C3-N4-C5 174°; C3-N4-C5-S6 -3°; N4-C5-N7-F8 176°,0.309

**C(#C[C@@]12CCCCS[C@@H]1CCCC2)c1ccccc1**

conformer,shape,relative energy (eV)
1,C2 on C3 axial; C4 on C3 equatorial; S8 on C9 axial,0.000
2,C2 on C3 equatorial; C4 on C3 axial; S8 on C9 equatorial,0.072
3,differs in other angles,0.107
4,differs in other angles,0.197
5,C2 on C3 axial; C4 on C3 equatorial; S8 on C9 axial,0.200

**NC(=O)OCc1ccc(COC2CCCC2)cc1**

conformer,shape,relative energy (eV)
1,H19-N1-C2-O3 -14°; N1-C2-O4-C5 -179°; C2-O4-C5-C6 89°; O4-C5-C6-C7 -87°; C8-C9-C10-O11 46°,0.000
2,H19-N1-C2-O3 165°; N1-C2-O4-C5 179°; C2-O4-C5-C6 -87°; O4-C5-C6-C7 92°; C8-C9-C10-O11 135°,0.020
3,H19-N1-C2-O3 -15°; N1-C2-O4-C5 -179°; C2-O4-C5-C6 85°; O4-C5-C6-C7 -98°; C8-C9-C10-O11 126°,0.020
4,H19-N1-C2-O3 16°; N1-C2-O4-C5 -177°; C2-O4-C5-C6 175°; O4-C5-C6-C7 -67°; C8-C9-C10-O11 42°,0.033
5,H19-N1-C2-O3 15°; N1-C2-O4-C5 -177°; C2-O4-C5-C6 179°; O4-C5-C6-C7 102°; C8-C9-C10-O11 43°,0.035

**CC[C@@H]1O[C@H]1OC(C)=O**

conformer,shape,relative energy (eV)
1,C1-C2-C3-O4 -73°; O4-C5-O6-C7 -95°; C5-O6-C7-C8 177°,0.000
2,C1-C2-C3-O4 164°; O4-C5-O6-C7 -95°; C5-O6-C7-C8 177°,0.013
3,C1-C2-C3-O4 163°; O4-C5-O6-C7 161°; C5-O6-C7-C8 179°,0.024
4,C1-C2-C3-O4 -75°; O4-C5-O6-C7 162°; C5-O6-C7-C8 179°,0.028
5,C1-C2-C3-O4 48°; O4-C5-O6-C7 166°; C5-O6-C7-C8 178°,0.044

**O=[N+]([O-])c1cc(C(/C=N/O)=C\c2c[nH]cn2)n[nH]1**

conformer,shape,relative energy (eV)
1,O1-N2-C4-C5 -1°; C5-C6-C7-C8 -59°; C6-C7-C8-N9 -1°; C8-N9-O10-H21 180°; C7-C11-C12-C13 14°,0.000
2,O1-N2-C4-C5 0°; C5-C6-C7-C8 67°; C6-C7-C8-N9 1°; C8-N9-O10-H21 -179°; C7-C11-C12-C13 -14°,0.002
3,O1-N2-C4-C5 -180°; C5-C6-C7-C8 -76°; C6-C7-C8-N9 0°; C8-N9-O10-H21 179°; C7-C11-C12-C13 172°,0.051
4,O1-N2-C4-C5 0°; C5-C6-C7-C8 161°; C6-C7-C8-N9 153°; C8-N9-O10-H21 176°; C7-C11-C12-C13 -174°,0.069